# Reaction energies, computed (isolated molecules, 298.15 K, ±4 kJ/mol)

| reaction | ΔH (kJ/mol) | ΔG (kJ/mol) |
| --- | --- | --- |
| NC(=O)c1cc2cccc(-c3ccccc3)c2[nH]1 + chlorine (ClCl) -> NC(=O)c1cc2c(Cl)ccc(-c3ccccc3)c2[nH]1 + hydrogen chloride (Cl) | -126.7 | -124.7 |
| NC(=O)c1cc2cccc(C3CC3)c2[nH]1 + hydrogen ([H][H]) -> CCCc1cccc2cc(C(N)=O)[nH]c12 | -149.9 | -115.2 |